Proton affinity by substituent, calculated (gas phase, 298.15 K, ±0.02 eV)

substituent: molecule | product | proton affinity (eV)
cyanomethyl: CP(C)CC(=O)CCC#N | CP(C)CC(=[OH+])CCC#N | 8.639
H: CC(=O)CP(C)C | CC(=[OH+])CP(C)C | 8.874
hydroxy: CP(C)CC(=O)CO | CP(C)CC(=[OH+])CO | 8.888
vinyl: C=CCC(=O)CP(C)C | C=CCC(=[OH+])CP(C)C | 9.018
4-chlorophenyl: CP(C)CC(=O)Cc1ccc(Cl)cc1 | CP(C)CC(=[OH+])Cc1ccc(Cl)cc1 | 9.021
2-furyl: CP(C)CC(=O)Cc1ccco1 | CP(C)CC(=[OH+])Cc1ccco1 | 9.092

trifluoromethoxy: CC(C)PCOC(F)(F)F | CC(C)[PH2+]COC(F)(F)F | 9.071
fluoro: CC(C)PCF | CC(C)[PH2+]CF | 9.104
ethynyl: C#CCPC(C)C | C#CC[PH2+]C(C)C | 9.429
methoxy: COCPC(C)C | COC[PH2+]C(C)C | 9.523
H: CPC(C)C | C[PH2+]C(C)C | 9.605
vinyl: C=CCPC(C)C | C=CC[PH2+]C(C)C | 9.610
phenyl: CC(C)PCc1ccccc1 | CC(C)[PH2+]Cc1ccccc1 | 9.723
tert-butyl: CC(C)PCC(C)(C)C | CC(C)[PH2+]CC(C)(C)C | 9.791